# Isomers, calculated (isolated molecules, 298.15 K)

## C13H8BrN (±0.7 kcal/mol)

isomer	enthalpy above the lowest of these (kcal/mol)
N#Cc1ccc(-c2cccc(Br)c2)cc1	0.0
N#Cc1ccc(-c2ccc(Br)cc2)cc1	0.0

## C8H9F3N2O (±0.6 kcal/mol)

isomer	enthalpy above the lowest of these (kcal/mol)
N[C@H](Cc1ccncc1)OC(F)(F)F	0.0
NCc1cccc(N)c1OC(F)(F)F	2.8
CCc1nc(CO)cc(C(F)(F)F)n1	3.2
CCc1cc(OC)nc(C(F)(F)F)n1	3.9
CN(C)c1cc(O)cc(C(F)(F)F)n1	5.6
CN(C)c1ncccc1OC(F)(F)F	15.5
CN(C)c1ccn(C=O)c1C(F)(F)F	23.8
NCc1ccc(C(F)(F)F)cc1NO	34.8

## C6H10O4S (±0.2 kcal/mol)

isomer	enthalpy above the lowest of these (kcal/mol)
COC(=O)/C=C(\C)S(C)(=O)=O	0.0
COC(=O)/C=C(/C)S(C)(=O)=O	3.0

## C7H13N3O2 (±0.5 kcal/mol)

isomer	enthalpy above the lowest of these (kcal/mol)
NC(=O)C1CCN(C(N)=O)CC1	0.0
NC(=O)[C@H]1CCC[C@H](C(N)=O)N1	2.9
C=CCNC(=O)NCNC(C)=O	18.6
CC(=O)NCN(C)/C=C/C(N)=O	21.9
CC(=O)NC/C=N/CNC(C)=O	22.3
NC(=O)CNC(=O)NCC1CC1	23.4
CC(=O)NC[C@](N)(C#N)CCO	28.7
CC(=O)N[C@](N)(C#N)CCCO	30.7
CN(C)[C@](N)(C#N)CCC(=O)O	35.9
CC(=O)N[C@](O)(C#N)CN(C)C	39.0
COC[C@](N)(C#N)CNC(C)=O	40.3
C=C[C@H](N/C=C\[N+](=O)[O-])N(C)C	126.5